# Geometry (calculated, isolated molecules, Å, at the energy minimum)

33
C14H18O
H -1.609 3.485 1.066
C 1.046 -3.810 0.088
H -3.712 4.242 -2.219
C 0.504 0.689 -0.606
H -3.185 1.816 -1.880
H -0.452 -2.529 1.837
C 0.965 1.331 0.543
H 1.980 -4.197 -0.321
H -2.343 4.691 -1.072
O -3.683 3.204 -0.364
C -0.157 -1.857 1.029
C 1.178 -2.327 0.450
H 2.385 -1.139 1.814
C 1.598 -1.597 -0.807
C -3.058 3.950 -1.407
C -2.739 2.534 -1.201
C 0.211 2.335 1.142
H 0.570 2.812 2.044
H 3.241 -2.518 1.115
H -0.939 -1.875 0.270
C -1.005 2.722 0.594
C 1.303 -0.373 -1.261
H 2.251 -2.185 -1.447
C -1.463 2.111 -0.572
H 1.912 1.033 0.971
H 0.795 -4.394 0.974
H -1.073 0.614 -2.058
H 1.708 -0.105 -2.232
H 0.260 -3.961 -0.653
H -0.103 -0.850 1.434
C 2.280 -2.179 1.504
H 2.040 -2.777 2.386
C -0.708 1.102 -1.162

Structure: CC(C)(C)/C=C\c1cccc([C@@H]2CO2)c1

39
C16H20OS2
H 2.018 0.741 -0.059
C -0.358 1.974 2.203
C 0.331 0.318 -2.340
C -2.891 -0.554 0.707
S -1.488 2.241 0.810
H 4.046 -0.582 0.379
H -2.665 -1.907 2.333
C -0.106 -0.217 -3.509
H -1.122 1.877 -2.180
C -2.132 -0.087 -0.533
C 2.310 -0.048 -0.742
C -0.350 1.405 -1.569
H -3.602 -1.313 0.374
H 0.376 2.178 -1.310
C 3.450 -0.791 -0.498
H 3.419 -2.877 -3.193
S 0.887 -1.498 -4.110
H -1.726 -0.955 -1.061
H 4.743 -2.378 -1.166
H -0.775 2.627 2.976
C -1.583 -0.191 2.961
H 0.392 -0.023 2.081
C 3.111 -2.096 -2.512
H -0.200 0.346 0.277
C -0.977 0.872 -0.274
H -1.459 -0.793 3.862
H 0.941 3.235 1.513
C 1.959 -1.346 -2.758
H -3.485 0.272 1.101
C 1.541 -0.324 -1.885
C -2.051 -1.146 1.848
C 3.848 -1.811 -1.377
H -2.381 0.523 3.182
H -2.840 0.389 -1.218
C -0.264 0.552 2.737
H 0.277 0.638 3.681
H -1.186 -1.680 1.441
H -0.983 0.076 -4.065
O 0.973 2.353 1.893

Structure: O[C@@H]1CCCCC[C@@H](Cc2csc3ccccc23)S1

16
C2H7BN2O3S
H -2.401 -0.635 1.474
S 2.205 -0.592 -0.702
H -0.207 -0.250 -1.164
N -0.756 -0.368 -0.326
B -2.182 -0.103 -0.339
C 2.525 1.153 -0.384
H 3.099 1.277 0.530
H -3.631 0.511 -1.456
H 3.109 1.511 -1.230
O -2.954 -0.295 0.751
H 1.593 1.709 -0.328
O -2.687 0.358 -1.518
N 1.273 -1.023 0.622
C -0.089 -0.832 0.767
O -0.623 -1.082 1.840
H 1.725 -1.339 1.465

Structure: CSNC(=O)NB(O)O

24
C10H6F6O2
F 1.936 -3.767 -1.663
O -0.544 1.123 1.311
C 1.928 -2.688 -0.876
C -0.346 -0.647 -3.103
C -0.431 1.787 3.560
H -1.537 1.051 -2.515
O -1.794 2.115 -0.264
F 1.674 -3.100 0.369
C 0.443 -0.735 -0.428
H 0.743 -0.771 0.608
H -0.652 -0.616 -4.139
F -0.876 2.673 4.456
C -1.055 2.085 2.220
F -0.744 0.569 3.996
H -2.137 2.010 2.303
F 0.898 1.876 3.519
F 3.174 -2.193 -0.877
H 0.930 -2.357 -3.366
H -0.785 3.094 1.916
C -1.011 1.258 0.053
C -0.843 0.284 -2.204
C -0.448 0.239 -0.868
C 0.544 -1.625 -2.673
C 0.932 -1.664 -1.338

Structure: O=C(OCC(F)(F)F)c1cccc(C(F)(F)F)c1

20
C7H11NO
C -0.145 0.983 0.501
H -1.837 0.338 1.665
C -0.542 -0.271 -2.760
H -0.691 1.855 0.136
H -0.690 -3.238 1.970
C -1.135 -0.081 0.941
O 0.607 -1.136 2.217
C -0.449 -1.249 1.624
H 1.294 2.484 -1.334
N -1.126 -2.427 1.570
C 0.080 0.069 -1.783
H 2.515 1.268 -1.712
C 1.815 1.607 -0.951
H -1.723 -0.434 0.092
C 0.816 0.508 -0.594
H -1.907 -2.548 0.955
H 1.369 -0.350 -0.204
H 2.378 1.897 -0.065
H -1.076 -0.568 -3.628
H 0.450 1.291 1.360

Structure: C#C[C@@H](C)CCC(N)=O

24
C6H13BO2S2
C -2.381 0.860 1.247
H 3.663 0.467 -0.920
S -0.262 0.379 -1.379
C -1.056 0.070 1.271
C -2.612 0.420 2.710
H 3.440 -1.272 -4.285
C -0.644 -0.693 0.039
H -0.920 -0.992 3.274
H -2.213 1.153 3.410
H 0.212 -1.342 0.226
O 3.397 -1.261 -3.326
C 2.715 0.067 -1.294
H -1.467 -1.319 -0.318
H 2.547 -0.874 -0.771
H -3.624 0.157 3.008
S 1.465 1.281 -0.786
C -1.609 -0.730 2.474
H -3.098 0.385 0.575
H -2.121 -1.632 2.134
H -2.338 1.923 1.025
H -0.239 0.717 1.596
O 2.383 0.813 -3.747
B 2.811 -0.125 -2.863
H 1.952 1.547 -3.298

Structure: OB(O)CSSCC1CCC1